**Conformers, computed (isolated molecules, atoms numbered as in the SMILES, hydrogens last, from a machine-learned potential, ±0.1 kcal/mol)**

O=[N+]([O-])C[C@@H](O)[C@@H](O)C1CCC1

conformer,shape,ΔE (kcal/mol)
1,O1-N2-C4-C5 131°; N2-C4-C5-O6 70°; C4-C5-O6-H16 -49°; C4-C5-C7-O8 -61°; C5-C7-O8-H18 -55°; hydrogen bond O6-H···O3 2.00 Å,0.00
2,O1-N2-C4-C5 -16°; N2-C4-C5-O6 68°; C4-C5-O6-H16 -63°; C4-C5-C7-O8 57°; C5-C7-O8-H18 179°; hydrogen bond O6-H···O1 2.09 Å,1.02
3,O1-N2-C4-C5 38°; N2-C4-C5-O6 -70°; C4-C5-O6-H16 54°; C4-C5-C7-O8 51°; C5-C7-O8-H18 172°; hydrogen bond O6-H···O1 2.04 Å,1.41
4,O1-N2-C4-C5 134°; N2-C4-C5-O6 161°; C4-C5-O6-H16 83°; C4-C5-C7-O8 -63°; C5-C7-O8-H18 -176°; hydrogen bond O6-H···O8 2.16 Å,1.65
5,O1-N2-C4-C5 59°; N2-C4-C5-O6 -64°; C4-C5-O6-H16 34°; C4-C5-C7-O8 -68°; C5-C7-O8-H18 -64°; hydrogen bond O6-H···O1 1.96 Å,2.04

O=[N+]([O-])C[C@@H](O)[C@H](O)C1CCC1

conformer,shape,ΔE (kcal/mol)
1,O1-N2-C4-C5 177°; N2-C4-C5-O6 64°; C4-C5-O6-H16 -71°; C4-C5-C7-O8 -176°; C5-C7-O8-H18 45°; hydrogen bond O6-H···O3 2.14 Å; hydrogen bond O8-H···O6 2.14 Å,0.00
2,O1-N2-C4-C5 129°; N2-C4-C5-O6 70°; C4-C5-O6-H16 -47°; C4-C5-C7-O8 -61°; C5-C7-O8-H18 -55°; hydrogen bond O6-H···O3 2.00 Å,0.13
3,O1-N2-C4-C5 117°; N2-C4-C5-O6 173°; C4-C5-O6-H16 84°; C4-C5-C7-O8 -69°; C5-C7-O8-H18 -173°; hydrogen bond O6-H···O8 2.13 Å,0.58
4,O1-N2-C4-C5 104°; N2-C4-C5-O6 -65°; C4-C5-O6-H16 99°; C4-C5-C7-O8 -85°; C5-C7-O8-H18 82°; hydrogen bond O6-H···O8 2.07 Å; hydrogen bond O8-H···O3 2.03 Å,1.01
5,O1-N2-C4-C5 118°; N2-C4-C5-O6 173°; C4-C5-O6-H16 84°; C4-C5-C7-O8 -70°; C5-C7-O8-H18 -168°; hydrogen bond O6-H···O8 2.11 Å,1.21

O=[N+]([O-])C[C@@H](O)[C@@H](O)CCl

conformer,shape,ΔE (kcal/mol)
1,O1-N2-C4-C5 165°; N2-C4-C5-O6 69°; C4-C5-O6-H14 -63°; C4-C5-C7-O8 59°; C5-C7-O8-H16 172°; hydrogen bond O6-H···O3 2.09 Å,0.00
2,O1-N2-C4-C5 40°; N2-C4-C5-O6 -69°; C4-C5-O6-H14 51°; C4-C5-C7-O8 51°; C5-C7-O8-H16 174°; hydrogen bond O6-H···O1 2.02 Å,0.49
3,O1-N2-C4-C5 -10°; N2-C4-C5-O6 65°; C4-C5-O6-H14 -65°; C4-C5-C7-O8 -65°; C5-C7-O8-H16 -52°; hydrogen bond O6-H···O1 2.07 Å,1.21
4,O1-N2-C4-C5 140°; N2-C4-C5-O6 164°; C4-C5-O6-H14 82°; C4-C5-C7-O8 -62°; C5-C7-O8-H16 -178°; hydrogen bond O6-H···O8 2.18 Å,2.50
5,O1-N2-C4-C5 108°; N2-C4-C5-O6 175°; C4-C5-O6-H14 67°; C4-C5-C7-O8 -173°; C5-C7-O8-H16 36°; hydrogen bond O8-H···O6 2.18 Å,3.55

O=[N+]([O-])C[C@@H](O)[C@H](O)CCl

conformer,shape,ΔE (kcal/mol)
1,O1-N2-C4-C5 153°; N2-C4-C5-O6 69°; C4-C5-O6-H14 -58°; C4-C5-C7-O8 -66°; C5-C7-O8-H16 -47°; hydrogen bond O6-H···O3 2.03 Å; hydrogen bond O8-H···O6 2.19 Å,0.00
2,O1-N2-C4-C5 163°; N2-C4-C5-O6 72°; C4-C5-O6-H14 -66°; C4-C5-C7-O8 57°; C5-C7-O8-H16 180°; hydrogen bond O6-H···O3 2.14 Å,1.12
3,O1-N2-C4-C5 153°; N2-C4-C5-O6 72°; C4-C5-O6-H14 -59°; C4-C5-C7-O8 -47°; C5-C7-O8-H16 -172°; hydrogen bond O6-H···O3 2.07 Å,1.42
4,O1-N2-C4-C5 -119°; N2-C4-C5-O6 -72°; C4-C5-O6-H14 47°; C4-C5-C7-O8 177°; C5-C7-O8-H16 43°; hydrogen bond O6-H···O3 2.07 Å; hydrogen bond O8-H···O6 2.24 Å,1.77
5,O1-N2-C4-C5 111°; N2-C4-C5-O6 -65°; C4-C5-O6-H14 169°; C4-C5-C7-O8 -179°; C5-C7-O8-H16 -78°; hydrogen bond O6-H···O8 2.22 Å,2.22

O=[N+]([O-])C[C@@H](O)[C@H](O)CO

conformer,shape,ΔE (kcal/mol)
1,O1-N2-C4-C5 57°; N2-C4-C5-O6 -72°; C4-C5-O6-H14 48°; C4-C5-C7-O8 178°; C5-C7-O8-H16 42°; hydrogen bond O6-H···O1 2.07 Å; hydrogen bond O8-H···O6 2.21 Å,0.00
2,O1-N2-C4-C5 177°; N2-C4-C5-O6 64°; C4-C5-O6-H14 -71°; C4-C5-C7-O8 -175°; C5-C7-O8-H16 43°; hydrogen bond O6-H···O3 2.13 Å; hydrogen bond O8-H···O6 2.13 Å,0.26
3,O1-N2-C4-C5 155°; N2-C4-C5-O6 73°; C4-C5-O6-H14 -62°; C4-C5-C7-O8 63°; C5-C7-O8-H16 -96°; hydrogen bond O6-H···O3 2.10 Å; hydrogen bond O8-H···O10 2.14 Å,1.45
4,O1-N2-C4-C5 160°; N2-C4-C5-O6 72°; C4-C5-O6-H14 -65°; C4-C5-C7-O8 60°; C5-C7-O8-H16 -168°; hydrogen bond O6-H···O3 2.13 Å; hydrogen bond O8-H···O10 2.25 Å,1.77
5,O1-N2-C4-C5 -49°; N2-C4-C5-O6 168°; C4-C5-O6-H14 165°; C4-C5-C7-O8 -169°; C5-C7-O8-H16 -169°; hydrogen bond O6-H···O8 2.11 Å; hydrogen bond O8-H···O10 2.16 Å,2.52

O=[N+]([O-])C[C@@H](O)[C@@H](O)Cc1ccccc1

conformer,shape,ΔE (kcal/mol)
1,O1-N2-C4-C5 -47°; N2-C4-C5-O6 72°; C4-C5-O6-H19 -50°; C4-C5-C7-O8 58°; C5-C7-O8-H21 80°; hydrogen bond O6-H···O1 2.02 Å,0.00
2,O1-N2-C4-C5 169°; N2-C4-C5-O6 67°; C4-C5-O6-H19 -65°; C4-C5-C7-O8 54°; C5-C7-O8-H21 172°; hydrogen bond O6-H···O3 2.10 Å,0.01
3,O1-N2-C4-C5 103°; N2-C4-C5-O6 180°; C4-C5-O6-H19 172°; C4-C5-C7-O8 -176°; C5-C7-O8-H21 171°; hydrogen bond O6-H···O8 2.20 Å,1.32
4,O1-N2-C4-C5 138°; N2-C4-C5-O6 162°; C4-C5-O6-H19 83°; C4-C5-C7-O8 -63°; C5-C7-O8-H21 -178°; hydrogen bond O6-H···O8 2.16 Å,1.80
5,O1-N2-C4-C5 102°; N2-C4-C5-O6 -62°; C4-C5-O6-H19 96°; C4-C5-C7-O8 -79°; C5-C7-O8-H21 78°; hydrogen bond O6-H···O8 2.14 Å; hydrogen bond O8-H···O3 2.01 Å,2.41